# Computed isomers (isolated molecules, 298.15 K, ±1.1 kJ/mol)

## C15H19ClO

isomer,relative enthalpy (kJ/mol)
C=C(CO/C=C/C(C)(C)C)c1ccc(Cl)cc1,0
C=C(CO/C=C\C(C)(C)C)c1ccc(Cl)cc1,2

## C12H21N3O2

isomer,relative enthalpy (kJ/mol)
O=C(CC1NCCN1)[C@H]1CC[C@H]2CNCO[C@@H]21,0
O=C(CC1NCCN1)[C@H]1CC[C@@H]2CNCO[C@H]21,0
O=C(CC1NCCN1)[C@H]1CC[C@H]2CNCO[C@H]21,5
O=C(CC1NCCN1)[C@H]1CC[C@@H]2CNCO[C@@H]21,8

## C5H5F2NO4

isomer,relative enthalpy (kJ/mol)
O=C(O)/C=N/OC(=O)CC(F)F,0
O=C(CCC(=O)[N+](=O)[O-])C(F)F,196